# Calculated electron affinities of radicals (isolated molecules, 298.15 K, ±1.9 kJ/mol)

| radical | anion | electron affinity (kJ/mol) |
| --- | --- | --- |
| C[CH]C(=O)OCCCl | C[CH-]C(=O)OCCCl | 175 |
| C[CH]C(=O)OCCN | C[CH-]C(=O)OCCN | 158 |
| CCC(=O)OCC[NH] | CCC(=O)OCC[NH-] | 101 |
| CCC(=O)OCC[O] | CCC(=O)OCC[O-] | 218 |
| C[CH]C(=O)OCCl | C[CH-]C(=O)OCCl | 182 |